Enthalpies of homolysis (calculated, gas phase, 298.15 K, ±0.5 kcal/mol):

**OCc1cncn1CO**

bond,radicals formed,enthalpy of homolysis (kcal/mol)
C-N,OCC1=CN=C[N]1 + [CH2]O,81.1
C-O,[OH] + [CH2]c1cncn1CO,83.3
C-H,O[CH]c1cncn1CO + [H],86.9
C-O,[CH2]n1cncc1CO + [OH],93.6
C-H,O[CH]n1cncc1CO + [H],93.9
O-H,[O]Cc1cncn1CO + [H],107.4
O-H,[O]Cn1cncc1CO + [H],109.8
C-C,[CH2]O + OCn1[c]cnc1,111.5
C-H,OCc1[c]ncn1CO + [H],116.9
C-H,OCc1cn[c]n1CO + [H],117.0

**OCc1cncnn1**

bond,radicals formed,enthalpy of homolysis (kcal/mol)
C-H,O[CH]c1cncnn1 + [H],79.0
C-O,[OH] + [CH2]c1cncnn1,83.7
C-C,[CH2]O + [c]1cncnn1,98.4
C-H,OCc1[c]ncnn1 + [H],104.9
O-H,[O]Cc1cncnn1 + [H],106.4
C-H,OCc1cn[c]nn1 + [H],111.1

**OCc1cnncc1CNO**

bond,radicals formed,enthalpy of homolysis (kcal/mol)
C-N,[CH2]c1cnncc1CO + [NH]O,60.6
N-O,[NH]Cc1cnncc1CO + [OH],64.0
O-H,[O]NCc1cnncc1CO + [H],77.1
C-H,O[CH]c1cnncc1CNO + [H],79.2
N-H,OCc1cnncc1C[N]O + [H],82.8
C-O,[OH] + [CH2]c1cnncc1CNO,84.1
C-H,OCc1cnncc1[CH]NO + [H],84.4
C-C,OCc1[c]cnnc1 + [CH2]NO,100.1
C-C,[CH2]O + ONCc1[c]cnnc1,101.0
O-H,[O]Cc1cnncc1CNO + [H],108.1
C-H,OCc1cnn[c]c1CNO + [H],108.9
C-H,OCc1[c]nncc1CNO + [H],109.0